Calculated conformers (isolated molecules, atoms numbered as in the SMILES, hydrogens last, from a machine-learned potential, ±0.004 eV)

O=C(N[C@@H]1CCCc2cc3nnccc3cc21)[C@@H](O)c1nnon1

| conformer | shape | energy above the lowest (eV) |
| --- | --- | --- |
| 1 | O1-C2-N3-C4 -5°; C2-N3-C4-C5 -78°; O1-C2-C18-O19 -3°; C2-C18-O19-H38 5°; C2-C18-C20-N21 69°; hydrogen bond O19-H···O1 1.95 Å | 0.000 |
| 2 | O1-C2-N3-C4 1°; C2-N3-C4-C5 -143°; O1-C2-C18-O19 2°; C2-C18-O19-H38 2°; C2-C18-C20-N21 -66°; hydrogen bond O19-H···O1 1.96 Å | 0.016 |
| 3 | O1-C2-N3-C4 5°; C2-N3-C4-C5 -128°; O1-C2-C18-O19 -178°; C2-C18-O19-H38 -171°; C2-C18-C20-N21 -48° | 0.029 |
| 4 | O1-C2-N3-C4 5°; C2-N3-C4-C5 -142°; O1-C2-C18-O19 -161°; C2-C18-O19-H38 78°; C2-C18-C20-N21 -71° | 0.065 |
| 5 | O1-C2-N3-C4 -4°; C2-N3-C4-C5 -89°; O1-C2-C18-O19 -171°; C2-C18-O19-H38 91°; C2-C18-C20-N21 90° | 0.110 |

O=C(N[C@@H]1CCCc2cc3nnccc3cc21)[C@H](O)c1nnon1

| conformer | shape | energy above the lowest (eV) |
| --- | --- | --- |
| 1 | O1-C2-N3-C4 7°; C2-N3-C4-C5 -129°; O1-C2-C18-O19 2°; C2-C18-O19-H38 -4°; C2-C18-C20-N21 63°; hydrogen bond O19-H···O1 1.95 Å | 0.000 |
| 2 | O1-C2-N3-C4 18°; C2-N3-C4-C5 -137°; O1-C2-C18-O19 10°; C2-C18-O19-H38 -10°; C2-C18-C20-N21 68°; hydrogen bond O19-H···O1 1.98 Å | 0.025 |
| 3 | O1-C2-N3-C4 16°; C2-N3-C4-C5 -133°; O1-C2-C18-O19 8°; C2-C18-O19-H38 -9°; C2-C18-C20-N21 63°; hydrogen bond O19-H···O1 1.97 Å | 0.025 |
| 4 | O1-C2-N3-C4 10°; C2-N3-C4-C5 -124°; O1-C2-C18-O19 6°; C2-C18-O19-H38 -7°; C2-C18-C20-N21 -78°; hydrogen bond O19-H···O1 1.96 Å | 0.026 |
| 5 | O1-C2-N3-C4 2°; C2-N3-C4-C5 -91°; O1-C2-C18-O19 2°; C2-C18-O19-H38 -4°; C2-C18-C20-N21 -72°; hydrogen bond O19-H···O1 1.95 Å | 0.026 |

O=C(N[C@@H]1CCCc2ccc3c(c21)CCC3)c1ccccc1

| conformer | shape | energy above the lowest (eV) |
| --- | --- | --- |
| 1 | O1-C2-N3-C4 6°; C2-N3-C4-C5 -95°; O1-C2-C17-C18 20° | 0.000 |
| 2 | O1-C2-N3-C4 6°; C2-N3-C4-C5 -105°; O1-C2-C17-C18 -24° | 0.000 |
| 3 | O1-C2-N3-C4 1°; C2-N3-C4-C5 -107°; O1-C2-C17-C18 -155° | 0.038 |
| 4 | O1-C2-N3-C4 4°; C2-N3-C4-C5 -110°; O1-C2-C17-C18 157° | 0.040 |
| 5 | O1-C2-N3-C4 0°; C2-N3-C4-C5 -90°; O1-C2-C17-C18 161° | 0.099 |

O=C(N[C@@H]1CCCc2ccccc21)N[C@H]1OC[C@H]2CCCC[C@@H]21

| conformer | shape | energy above the lowest (eV) |
| --- | --- | --- |
| 1 | O1-C2-N3-C4 5°; C2-N3-C4-C5 -82°; O1-C2-N14-C15 180°; C2-N14-C15-O16 65°; C17 on C18 equatorial; C15 on C23 equatorial; hydrogen bond N3-H···O16 2.23 Å | 0.000 |
| 2 | O1-C2-N3-C4 17°; C2-N3-C4-C5 -145°; O1-C2-N14-C15 14°; C2-N14-C15-O16 147°; C17 on C18 equatorial; C15 on C23 equatorial | 0.104 |
| 3 | O1-C2-N3-C4 -166°; C2-N3-C4-C5 -87°; O1-C2-N14-C15 20°; C2-N14-C15-O16 98°; C17 on C18 equatorial; C15 on C23 equatorial | 0.140 |
| 4 | O1-C2-N3-C4 -142°; C2-N3-C4-C5 -159°; O1-C2-N14-C15 26°; C2-N14-C15-O16 99°; C17 on C18 equatorial; C15 on C23 equatorial | 0.181 |
| 5 | O1-C2-N3-C4 16°; C2-N3-C4-C5 -156°; O1-C2-N14-C15 14°; C2-N14-C15-O16 151°; C17 on C18 equatorial; C15 on C23 equatorial | 0.209 |